Computed reaction thermochemistry (gas phase, 298.15 K, ±0.6 kcal/mol)

reaction: reaction enthalpy (kcal/mol)
O=C(CCl)OOCC(F)(F)F + Cl → CC(=O)OOCC(F)(F)F + ClCl: 21.6
CC(=O)O + OCC(F)(F)F → CC(=O)OOCC(F)(F)F + [H][H]: 77.4
CC(=O)OOCC(=O)O + N → CC(=O)OOCC(N)=O + O: -4.7
CC(=O)OOC(Cl)C(N)=O + Cl → CC(=O)OOCC(N)=O + ClCl: 25.4
CC(=O)OOCCC(N)=O → CC(=O)OOCCC#N + O: 20.0
CC(=O)OOCC(Cl)C#N + Cl → CC(=O)OOCCC#N + ClCl: 21.7
CC(=O)OOC(Cl)CC(=O)O + Cl → CC(=O)OOCCC(=O)O + ClCl: 29.6
CCOOC(C)=O + O=C=O → CC(=O)OOCCC(=O)O: 7.1